## Tautomeric equilibria (calculated, isolated molecules, 298.15 K, from a machine-learned potential, ±0.5 kcal/mol)

tautomer A	tautomer B	ΔH (A to B) (kcal/mol)	ΔG (A to B) (kcal/mol)	B at equilibrium (%)
C#CCCC(=O)OC(C)COC	C#CCC=C(O)OC(C)COC	24.3	24.5	<1